## Enthalpies of isomers (computed, gas phase, 298.15 K)

### C13H12N2O2S (±0.3 kcal/mol)

| isomer | ΔH relative to the lowest isomer listed (kcal/mol) |
| --- | --- |
| NS(=O)(=O)c1ccc(/N=C/c2ccccc2)cc1 | 0.0 |
| NS(=O)(=O)c1ccc(/N=C\c2ccccc2)cc1 | 4.3 |

### C3H5FO (±0.15 kcal/mol)

| isomer | ΔH relative to the lowest isomer listed (kcal/mol) |
| --- | --- |
| O/C=C\CF | 0.0 |
| O/C=C/CF | 0.3 |

### C10H15ClF2O (±0.6 kcal/mol)

| isomer | ΔH relative to the lowest isomer listed (kcal/mol) |
| --- | --- |
| O[C@]12CCCC[C@@H]1[C@H](C(F)F)C[C@@H]2Cl | 0.0 |
| C=C[C@](C)(Cl)[C@H]1COC[C@@H](C(F)F)C1 | 29.5 |

### C12H11NO (±0.2 kcal/mol)

| isomer | ΔH relative to the lowest isomer listed (kcal/mol) |
| --- | --- |
| CC(=O)[C@H]1C[C@@H]1c1ccc(C#N)cc1 | 0.0 |
| CC(=O)[C@H]1C[C@H]1c1ccc(C#N)cc1 | 2.1 |

### C13H14O (±0.6 kcal/mol)

| isomer | ΔH relative to the lowest isomer listed (kcal/mol) |
| --- | --- |
| O/C=C/C=C/C=C/Cc1ccccc1 | 0.0 |
| CC(=O)C[C@@H]1[C@H]2[C@H](c3ccccc3)[C@@H]12 | 18.6 |
| c1coc([C@@H]2C=C[C@@H](C3CC3)C=C2)c1 | 23.4 |
| C#CC/C=C/OCc1ccc(C)cc1 | 30.0 |

### C5H8N2O3 (±0.5 kcal/mol)

| isomer | ΔH relative to the lowest isomer listed (kcal/mol) |
| --- | --- |
| C=CCN(C(N)=O)C(=O)O | 0.0 |
| CC(=O)CNC(=O)NC=O | 1.3 |
| NC[C@H]1C(=O)NC(=O)[C@@H]1O | 4.6 |
| N#CC[C@](N)(O)CC(=O)O | 8.2 |
| CO[C@](N)(C#N)CC(=O)O | 27.0 |
| C=CCC(=O)NC[N+](=O)[O-] | 88.3 |
| CC(=O)CCC(=N)[N+](=O)[O-] | 89.4 |
| CC(=O)C/N=C/C[N+](=O)[O-] | 102.1 |

### C12H15NOS (±0.2 kcal/mol)

| isomer | ΔH relative to the lowest isomer listed (kcal/mol) |
| --- | --- |
| C=C[C@H](S/C=C/OC)c1ccc(N)cc1 | 0.0 |
| C=C[C@H](S/C=C\OC)c1ccc(N)cc1 | 2.0 |

### C9H12O2 (±0.2 kcal/mol)

| isomer | ΔH relative to the lowest isomer listed (kcal/mol) |
| --- | --- |
| C=CC/C=C/OCC(=C)C=O | 0.0 |
| C=CC/C=C\OCC(=C)C=O | 0.3 |